Bond dissociation enthalpies (computed, isolated molecules, 298.15 K, some bonds left out, ±0.5 kcal/mol)

COC(=O)COC(=O)CC(C)C

bond,radicals formed,bond dissociation enthalpy (kcal/mol)
C-O,[CH3] + CC(C)CC(=O)OCC([O])=O,89.7
C-O,C[O] + CC(C)CC(=O)OC[C]=O,100.7
C-C,CO[C]=O + [CH2]OC(=O)CC(C)C,91.2
C-O,[CH2]C(=O)OC + CC(C)CC([O])=O,83.3
C-O,COC(=O)C[O] + CC(C)C[C]=O,102.2
C-C,COC(=O)CO[C]=O + [CH2]C(C)C,96.1
C-C,[CH2]C(=O)OCC(=O)OC + C[CH]C,85.2
C-C,C[CH]CC(=O)OCC(=O)OC + [CH3],89.0
C-H,[CH2]OC(=O)COC(=O)CC(C)C + [H],100.0
C-H,COC(=O)[CH]OC(=O)CC(C)C + [H],93.3
C-H,COC(=O)COC(=O)[CH]C(C)C + [H],95.9
C-H,COC(=O)COC(=O)C[C](C)C + [H],97.2
C-H,[CH2]C(C)CC(=O)OCC(=O)OC + [H],101.9

CN(C=O)CC#N

bond,radicals formed,bond dissociation enthalpy (kcal/mol)
C-N,[CH3] + N#CC[N]C=O,94.7
C-N,C[N]CC#N + [CH]=O,93.7
C-N,C[N]C=O + [CH2]C#N,83.0
C-C,[CH2]N(C)C=O + [C]#N,109.9
C-H,[CH2]N(C=O)CC#N + [H],95.2
C-H,CN([C]=O)CC#N + [H],95.3
C-H,CN([CH]C#N)C=O + [H],84.3

Cc1sccc1C=NO

bond,radicals formed,bond dissociation enthalpy (kcal/mol)
C-C,[CH3] + ON=Cc1[c]scc1,108.6
C-C,Cc1[c]ccs1 + [CH]=NO,114.9
N-O,Cc1sccc1C=[N] + [OH],62.2
C-H,[CH2]c1sccc1C=NO + [H],85.4
C-H,Cc1s[c]cc1C=NO + [H],117.8
C-H,Cc1sc[c]c1C=NO + [H],115.6
O-H,Cc1sccc1C=N[O] + [H],83.5

C#CC(C)OO

bond,radicals formed,bond dissociation enthalpy (kcal/mol)
C-O,C#C[CH]C + [O]O,58.5
O-O,C#CC(C)[O] + [OH],46.8
C-H,[C]#CC(C)OO + [H],133.3
C-H,C#CC([CH2])OO + [H],103.8
O-H,C#CC(C)O[O] + [H],87.0